**Computed conformers (gas phase, atoms numbered as in the SMILES, hydrogens last, ±0.1 kcal/mol)**

CCC(=O)Nc1cccc(OC(C)=O)c1

conformer: shape | energy above the lowest (kcal/mol)
1: C1-C2-C3-O4 0°; C2-C3-N5-C6 179°; C3-N5-C6-C7 179°; C9-C10-O11-C12 68°; C10-O11-C12-C13 179° | 0.00
2: C1-C2-C3-O4 18°; C2-C3-N5-C6 -177°; C3-N5-C6-C7 179°; C9-C10-O11-C12 64°; C10-O11-C12-C13 -180° | 0.01
3: C1-C2-C3-O4 2°; C2-C3-N5-C6 179°; C3-N5-C6-C7 -3°; C9-C10-O11-C12 -132°; C10-O11-C12-C13 179° | 0.08
4: C1-C2-C3-O4 18°; C2-C3-N5-C6 -176°; C3-N5-C6-C7 177°; C9-C10-O11-C12 91°; C10-O11-C12-C13 178° | 0.11
5: C1-C2-C3-O4 0°; C2-C3-N5-C6 179°; C3-N5-C6-C7 0°; C9-C10-O11-C12 -73°; C10-O11-C12-C13 179° | 0.43

CCC(=O)Nc1cccc(S)c1

1: C1-C2-C3-O4 0°; C2-C3-N5-C6 180°; C3-N5-C6-C7 -179°; C9-C10-S11-H22 176° | 0.00
2: C1-C2-C3-O4 17°; C2-C3-N5-C6 -177°; C3-N5-C6-C7 -180°; C9-C10-S11-H22 -180° | 0.00
3: C1-C2-C3-O4 0°; C2-C3-N5-C6 180°; C3-N5-C6-C7 -1°; C9-C10-S11-H22 1° | 0.45
4: C1-C2-C3-O4 7°; C2-C3-N5-C6 -179°; C3-N5-C6-C7 -2°; C9-C10-S11-H22 -177° | 0.70

CCC(=O)Nc1cccc(SC)c1

1: C1-C2-C3-O4 3°; C2-C3-N5-C6 -180°; C3-N5-C6-C7 -179°; C9-C10-S11-C12 -180° | 0.00
2: C1-C2-C3-O4 -24°; C2-C3-N5-C6 177°; C3-N5-C6-C7 -178°; C9-C10-S11-C12 -180° | 0.02
3: C1-C2-C3-O4 -20°; C2-C3-N5-C6 176°; C3-N5-C6-C7 2°; C9-C10-S11-C12 -2° | 0.83
4: C1-C2-C3-O4 1°; C2-C3-N5-C6 179°; C3-N5-C6-C7 2°; C9-C10-S11-C12 -48° | 1.60
5: C1-C2-C3-O4 1°; C2-C3-N5-C6 179°; C3-N5-C6-C7 1°; C9-C10-S11-C12 -73° | 1.74